Electron affinities of radicals (computed, isolated molecules, 298.15 K, from a machine-learned potential, ±1.6 kJ/mol)

| radical | anion | electron affinity (kJ/mol) |
| --- | --- | --- |
| [O]C=CP | [O-]C=CP | 215 |